Electron affinities of radicals, computed (gas phase, 298.15 K, from a machine-learned potential, ±0.02 eV)

radical                       anion                          electron affinity (eV)
[NH]C(=O)C1CCCC(ON=O)C1       [NH-]C(=O)C1CCCC(ON=O)C1       3.201
NC(=O)[C]1CCCC(ON=O)C1        NC(=O)[C-]1CCCC(ON=O)C1        1.726
[O]Cc1ccc(-c2ccccc2)nc1       [O-]Cc1ccc(-c2ccccc2)nc1       2.444
CCC=CCC[NH]                   CCC=CCC[NH-]                   0.827
[CH2]C(=O)c1cnc(C(C)(C)C)nc1  [CH2-]C(=O)c1cnc(C(C)(C)C)nc1  2.443
[NH]C(=O)C(N)C(=O)NCS         [NH-]C(=O)C(N)C(=O)NCS         3.522
N[C](C(N)=O)C(=O)NCS          NC(=O)[C-](N)C(=O)NCS          2.095
NC(=O)C(N)C(=O)[N]CS          NC(=O)C(N)C(=O)[N-]CS          3.599
NC(=O)C(N)C(=O)NC[S]          NC(=O)C(N)C(=O)NC[S-]          2.581
C=CC(SC=CC([O])=O)c1ccccc1    C=CC(SC=CC(=O)[O-])c1ccccc1    3.553
[C]#CC1CCC(=O)C(Br)C1         [C-]#CC1CCC(=O)C(Br)C1         3.480
C#CC1C[CH]C(=O)C(Br)C1        C#CC1C[CH-]C(=O)C(Br)C1        2.212
C#CC1CCC(=O)[C](Br)C1         C#CC1CCC(=O)[C-](Br)C1         2.164
C=CC(F)OC(=O)[CH]C1CO1        C=CC(F)OC(=O)[CH-]C1CO1        2.385
COC(=S)[CH]C#N                COC(=S)[CH-]C#N                3.014
[CH2]C(=O)OC=CO[Si](C)(C)C    [CH2-]C(=O)OC=CO[Si](C)(C)C    2.296